Computed proton affinities (gas phase, 298.15 K, machine-learned potential, ±0.5 kcal/mol)

CSc1nc(C(F)(F)F)co1

ion formed: atom, proton affinity (kcal/mol)
CSc1[nH+]c(C(F)(F)F)co1: N, 206.9
C[SH+]c1nc(C(F)(F)F)co1: S, 178.3

N#CC(O)C=CC(=O)O

N#CC(O)C=CC(O)=[OH+]: O, 195.1
[NH+]#CC(O)C=CC(=O)O: N, 191.9

N#CC1CCCC1

[NH+]#CC1CCCC1: N, 194.2

C[Si](C)(C)CC(=O)OC(F)(F)F

C[Si](C)(C)CC(=[OH+])OC(F)(F)F: O, 191.9

OCc1cccc(OCC2CC2)c1

OCc1cccc([OH+]CC2CC2)c1: O, 198.9
[OH2+]Cc1cccc(OCC2CC2)c1: O, 194.1